**Calculated enthalpies of homolysis of C=Cc1csc(S)n1 (gas phase, 298.15 K, ±0.5 kcal/mol)**

bond: radicals formed; enthalpy of homolysis (kcal/mol)
- S-H: C=Cc1csc([S])n1 + hydrogen atom ([H]); 79.2
- C-S: C=Cc1cs[c]n1 + sulfanyl radical ([SH]); 86.5
- C-H: C=[C]c1csc(S)n1 + hydrogen atom ([H]); 110.5
- C-H: [CH]=Cc1csc(S)n1 + hydrogen atom ([H]); 112.6
- C-H: C=Cc1[c]sc(S)n1 + hydrogen atom ([H]); 118.7
- C-C: vinyl radical ([CH]=C) + Sc1n[c]cs1; 120.0